**Vibrations of C[C@H]1CC[C@H](C=O)[C@@H]2C[C@H]2[C@@H]1S(C)(=O)=O, C11H18O3S (computed, isolated molecules, harmonic)**

Harmonic vibrations (cm^-1): 34, 44, 65, 87, 147, 163, 201, 211, 227, 236, 257, 262, 272, 310, 332, 364, 374, 404, 424, 462, 475, 508, 542, 554, 692, 729, 757, 778, 825, 869, 881, 910, 935, 945, 952, 972, 975, 983, 1003, 1048, 1061, 1071, 1087, 1112, 1120, 1137, 1160, 1168, 1170, 1196, 1213, 1247, 1251, 1269, 1280, 1318, 1330, 1344, 1348, 1360, 1376, 1380, 1396, 1400, 1420, 1426, 1455, 1459, 1462, 1490, 1502, 1508, 1512, 1514, 1775, 2927, 3019, 3030, 3037, 3038, 3046, 3050, 3063, 3070, 3094, 3105, 3132, 3138, 3151, 3156, 3164, 3184, 3222
Zero-point energy: 736.6 kJ/mol
Entropy at 298.15 K (vibrations below 60 cm^-1 counted as 60): 514.2 J/(mol K)
Rotational constants (GHz): 0.894, 0.398, 0.331